# Electron affinities of radicals, calculated (isolated molecules, 298.15 K, machine-learned potential, ±1.9 kJ/mol)

radical	anion	electron affinity (kJ/mol)
CC(C)C(C)(C)[CH]C#N	CC(C)C(C)(C)[CH-]C#N	147.5
[O]CCC1CN1C1CO1	[O-]CCC1CN1C1CO1	193.5
[O]N=CC=O	O=CC=N[O-]	241.3
[O]c1cc(Br)n[nH]1	[O-]c1cc(Br)n[nH]1	254.0
OC1=CC(Br)=N[N]1	Oc1cc(Br)n[n-]1	291.8
[O]B(O)c1cc(F)co1	[O-]B(O)c1cc(F)co1	342.9
CC(=O)CS([O])(=O)=O	CC(=O)CS(=O)(=O)[O-]	477.6